## Bond dissociation enthalpy by substituent, calculated (isolated molecules, 298.15 K, machine-learned potential, ±2 kJ/mol)

| substituent | molecule | product | bond dissociation enthalpy (kJ/mol) |
| --- | --- | --- | --- |
| tert-butyl | CC(C)(C)c1cscc1N | CC(C)(C)c1[c]scc1N + [H] | 487.3 |
| isopropyl | CC(C)c1cscc1N | CC(C)c1[c]scc1N + [H] | 489.8 |
| ethyl | CCc1cscc1N | CCc1[c]scc1N + [H] | 490.9 |
| aminomethyl | NCc1cscc1N | NCc1[c]scc1N + [H] | 491.6 |
| methyl | Cc1cscc1N | Cc1[c]scc1N + [H] | 492.0 |
| cyclopropyl | Nc1cscc1C1CC1 | Nc1cs[c]c1C1CC1 + [H] | 492.5 |
| phenyl | Nc1cscc1-c1ccccc1 | Nc1cs[c]c1-c1ccccc1 + [H] | 492.8 |
| acetamido | CC(=O)Nc1cscc1N | CC(=O)Nc1[c]scc1N + [H] | 494.3 |
| acetoxy | CC(=O)Oc1cscc1N | CC(=O)Oc1[c]scc1N + [H] | 496.4 |
| trifluoromethyl | Nc1cscc1C(F)(F)F | Nc1cs[c]c1C(F)(F)F + [H] | 498.5 |
| chloro | Nc1cscc1Cl | Nc1cs[c]c1Cl + [H] | 499.7 |
| fluoro | Nc1cscc1F | Nc1cs[c]c1F + [H] | 502.3 |

| substituent | molecule | product | bond dissociation enthalpy (kJ/mol) |
| --- | --- | --- | --- |
| fluoro | NC(CO)C(=O)OCF | NC([C]=O)CO + [O]CF | 395.8 |
| methoxy | COCOC(=O)C(N)CO | COC[O] + NC([C]=O)CO | 403.9 |
| methylthio | CSCOC(=O)C(N)CO | CSC[O] + NC([C]=O)CO | 411.0 |
| hydroxymethyl | NC(CO)C(=O)OCCO | NC([C]=O)CO + [O]CCO | 416.7 |
| cyano | N#CCOC(=O)C(N)CO | N#CC[O] + NC([C]=O)CO | 418.5 |
| ethynyl | C#CCOC(=O)C(N)CO | C#CC[O] + NC([C]=O)CO | 419.3 |
| acetyl | CC(=O)COC(=O)C(N)CO | CC(=O)C[O] + NC([C]=O)CO | 419.5 |
| ethyl | CCCOC(=O)C(N)CO | CCC[O] + NC([C]=O)CO | 420.3 |
| cyclopropyl | NC(CO)C(=O)OCC1CC1 | NC([C]=O)CO + [O]CC1CC1 | 420.5 |
| isopropyl | CC(C)COC(=O)C(N)CO | CC(C)C[O] + NC([C]=O)CO | 420.6 |
| methyl | CCOC(=O)C(N)CO | CC[O] + NC([C]=O)CO | 420.9 |
| phenyl | NC(CO)C(=O)OCc1ccccc1 | NC([C]=O)CO + [O]Cc1ccccc1 | 421.6 |